## Tautomeric equilibria (computed, gas phase, 298.15 K, ±0.7 to 1.7 kJ/mol)

| tautomer A | tautomer B | ΔH (A to B) (kJ/mol) | ΔG (A to B) (kJ/mol) | B at equilibrium (%) |
| --- | --- | --- | --- | --- |
| N#CCCC=O | N#CCC=CO | 37.3 | 38.8 | <1 |
| NC=C=CCC(N)=O | NC=C=CC=C(N)O | 61.6 | 64.5 | <1 |
| NC=C=CCC(N)=O | N=C(O)CC=C=CN | 50.3 | 51.7 | <1 |
| Nc1ccsn1 | N=c1ccs[nH]1 | 84.4 | 83.5 | <1 |
| C#Cc1cnc(S)nc1 | C#Cc1cnc(=S)[nH]c1 | 30.9 | 31.3 | <1 |
| CC(=O)CCCCC=O | C=C(O)CCCC=CO | 85.9 | 90.1 | <1 |
| CC(=O)CCCCC=O | CC(O)=CCCCC=O | 32.6 | 40.2 | <1 |
| CC(=O)CCCCC=O | CC(O)=CCCC=CO | 76.5 | 82.1 | <1 |
| CC(=O)CCCCC=O | C=C(O)CCCCC=O | 49.0 | 53.0 | <1 |
| C=CC(SC#N)[N+](=O)[O-] | C=CC(SC#N)=[N+]([O-])O | 27.3 | 28.6 | <1 |
| O=CCCC(=O)[SiH3] | O=C([SiH3])CC=CO | 28.9 | 32.3 | <1 |
| O=CCCC(=O)[SiH3] | O=CCC=C(O)[SiH3] | 17.0 | 21.5 | <1 |
| O=CCCC(=O)[SiH3] | OC=CC=C(O)[SiH3] | 34.4 | 38.6 | <1 |
| COC(=O)C(O)[N+](=O)[O-] | COC(O)=C(O)[N+](=O)[O-] | 61.5 | 66.3 | <1 |
| COC(=O)C(O)[N+](=O)[O-] | COC(=O)C(O)=[N+]([O-])O | 27.1 | 31.5 | <1 |
| COC(=O)C(O)[N+](=O)[O-] | COC(O)C(=O)[N+](=O)[O-] | 80.3 | 80.0 | <1 |
| CCOC(=O)C(O)C#N | CCOC(O)=C(O)C#N | 88.6 | 86.0 | <1 |
| CCOC(=O)C(O)C#N | CCOC(O)C(=O)C#N | 76.1 | 74.0 | <1 |
| hydroxyacetylene (C#CO) | ketene (C=C=O) | -141.6 | -139.5 | >99 |
| O=[N+]([O-])C1CCNCC1 | [O-][N+](O)=C1CCNCC1 | 48.9 | 47.8 | <1 |